**Tautomeric equilibria, computed (isolated molecules, 298.15 K, ±0.5 kcal/mol)**

tautomer A: tautomer B, ΔH (A to B) (kcal/mol), ΔG (A to B) (kcal/mol)
- CC(C)C1C=C(O)N([N+](=O)[O-])C1: CC(C)C1CC(=O)N([N+](=O)[O-])C1, -14.8, -15.3